## Computed reaction thermochemistry (gas phase, 298.15 K, ±3 to 5 kJ/mol)

reaction	type	ΔH (kJ/mol)	Gibbs energy of reaction (kJ/mol)
O=C(Cc1ccncc1)C(O)c1ccc(Cl)cc1 = O=C(Cc1ccncc1)C(=O)c1ccc(Cl)cc1 + hydrogen ([H][H])	loss of hydrogen from the alcohol	84	45
O=C(Cc1ccncc1)C(O)c1ccc(Cl)cc1 + hydroxylamine (NO) = ON=C(Cc1ccncc1)C(O)c1ccc(Cl)cc1 + water (O)	oxime formation	-41	-34
O=C(Cc1ccncc1)C(O)c1ccc(Cl)cc1 + hydrogen ([H][H]) = OC(Cc1ccncc1)C(O)c1ccc(Cl)cc1	hydrogenation of the C=O bond	-63	-28
O=C(Cc1ccncc1)C(O)c1ccc(Cl)cc1 + water (O) = OC(c1ccc(Cl)cc1)C(O)(O)Cc1ccncc1	hydration of the carbonyl group	-26	22
O=C(Cc1ccncc1)C(O)c1ccc(Cl)cc1 + methane (C) = CCc1ccncc1 + O=CC(O)c1ccc(Cl)cc1	exchange of groups with methane	46	30
O=C(Cc1ccncc1)C(O)c1ccc(Cl)cc1 + methanol (CO) = COC(O)(Cc1ccncc1)C(O)c1ccc(Cl)cc1	addition of methanol to the carbonyl group	-38	18
O=C(Cc1ccncc1)C(O)c1ccc(Cl)cc1 + nitric acid (O[N+](=O)[O-]) = O=C(Cc1ccncc1)C(O)c1ccc(Cl)c([N+](=O)[O-])c1 + water (O)	nitration of the aromatic ring with nitric acid	-100	-93
O=C(Cc1ccncc1)C(O)c1ccc(Cl)cc1 + methylamine (CN) = CN=C(Cc1ccncc1)C(O)c1ccc(Cl)cc1 + water (O)	imine formation with methylamine	-4	-1
C=CN1CCC(C(N)=O)C1 + chlorine (ClCl) = C=CN1CCC(Cl)(C(N)=O)C1 + hydrogen chloride (Cl)	chlorination of a saturated carbon	-125	-121
C=CN1CCC(C(N)=O)C1 + hydrogen bromide (Br) = NC(=O)C1CCN(CCBr)C1	addition of hydrogen bromide to the C=C bond	-54	-7
C=CN1CCC(C(N)=O)C1 + methane (C) = C=CN1CCC(C)C1 + formamide (NC=O)	exchange of groups with methane	38	27
C=CN1CCC(C(N)=O)C1 + water (O) = CC(O)N1CCC(C(N)=O)C1	addition of water to the C=C bond	-47	1
C=CN1CCC(C(N)=O)C1 + hydrogen ([H][H]) = CCN1CCC(C(N)=O)C1	hydrogenation of the C=C bond	-110	-73
C=CN1CCC(C(N)=O)C1 + water (O) = C=CN1CCC(C(=O)O)C1 + ammonia (N)	hydrolysis of the C(=O)-N bond	9	9
C=CN1CCC(C(N)=O)C1 + hydrogen chloride (Cl) = CC(Cl)N1CCC(C(N)=O)C1	addition of hydrogen chloride to the C=C bond	-72	-26
C=CN1CCC(C(N)=O)C1 + water (O) = NC(=O)C1CCN(CCO)C1	addition of water to the C=C bond	-17	29
C#CN1CC(OC)CC1=O + chlorine (ClCl) = C#CN1CC(OCCl)CC1=O + hydrogen chloride (Cl)	chlorination of a saturated carbon	-133	-129
C#CN1CC(OC)CC1=O + hydrogen ([H][H]) = C=CN1CC(OC)CC1=O	hydrogenation of the C#C bond to C=C	-217	-178
C#CN1CC(OC)CC1=O + chlorine (ClCl) = C#CN1CC(Cl)(OC)CC1=O + hydrogen chloride (Cl)	chlorination of a saturated carbon	-137	-133
NC(=O)c1cc(N)on1 + nitric acid (O[N+](=O)[O-]) = NC(=O)c1noc(N)c1[N+](=O)[O-] + water (O)	nitration of the aromatic ring with nitric acid	-102	-94
NC(=O)c1cc(N)on1 + chlorine (ClCl) = NC(=O)c1noc(N)c1Cl + hydrogen chloride (Cl)	chlorination of the aromatic ring	-97	-95
NC(=O)c1cc(N)on1 + water (O) = ammonia (N) + Nc1cc(C(=O)O)no1	hydrolysis of the C(=O)-N bond	21	23
N#CCCC(CN)c1ccc(Cl)cc1 + chlorine (ClCl) = N#CCCC(c1ccc(Cl)cc1)C(N)Cl + hydrogen chloride (Cl)	chlorination of a saturated carbon	-146	-141
N#CCCC(CN)c1ccc(Cl)cc1 + methane (C) = CCCC#N + NCCc1ccc(Cl)cc1	exchange of groups with methane	18	6
N#CCCC(CN)c1ccc(Cl)cc1 + nitric acid (O[N+](=O)[O-]) = N#CCCC(CN)c1ccc(Cl)cc1[N+](=O)[O-] + water (O)	nitration of the aromatic ring with nitric acid	-105	-95
N#CCCC(CN)c1ccc(Cl)cc1 + chlorine (ClCl) = N#CCCC(CN)c1ccc(Cl)c(Cl)c1 + hydrogen chloride (Cl)	chlorination of the aromatic ring	-114	-109
N#CCCC(CN)c1ccc(Cl)cc1 + water (O) = NCC(CCC(N)=O)c1ccc(Cl)cc1	addition of water to the C≡N bond	-73	-26
N#CCCC(CN)c1ccc(Cl)cc1 + methane (C) = hydrogen cyanide (C#N) + CCCC(CN)c1ccc(Cl)cc1	exchange of groups with methane	44	41
N#CCCC(CN)c1ccc(Cl)cc1 + chlorine (ClCl) = N#CC(Cl)CC(CN)c1ccc(Cl)cc1 + hydrogen chloride (Cl)	chlorination of a saturated carbon	-102	-98
N#CCCC(CN)c1ccc(Cl)cc1 + nitric acid (O[N+](=O)[O-]) = N#CCCC(CN)c1ccc(Cl)c([N+](=O)[O-])c1 + water (O)	nitration of the aromatic ring with nitric acid	-95	-88
CNC(C)(COc1ccc(F)cn1)NS(=O)(=O)c1nnno1 + chlorine (ClCl) = CNC(CCl)(COc1ccc(F)cn1)NS(=O)(=O)c1nnno1 + hydrogen chloride (Cl)	chlorination of a saturated carbon	-101	-95
CNC(C)(COc1ccc(F)cn1)NS(=O)(=O)c1nnno1 + methane (C) = ethane (CC) + CNC(COc1ccc(F)cn1)NS(=O)(=O)c1nnno1	exchange of groups with methane	7	2
CNC(C)(COc1ccc(F)cn1)NS(=O)(=O)c1nnno1 + chlorine (ClCl) = CNC(C)(COc1cc(Cl)c(F)cn1)NS(=O)(=O)c1nnno1 + hydrogen chloride (Cl)	chlorination of the aromatic ring	-126	-122
CNC(C)(COc1ccc(F)cn1)NS(=O)(=O)c1nnno1 + methane (C) = CCOc1ccc(F)cn1 + CNC(C)NS(=O)(=O)c1nnno1	exchange of groups with methane	16	-4
CNC(C)(COc1ccc(F)cn1)NS(=O)(=O)c1nnno1 + chlorine (ClCl) = CNC(C)(NS(=O)(=O)c1nnno1)C(Cl)Oc1ccc(F)cn1 + hydrogen chloride (Cl)	chlorination of a saturated carbon	-123	-119
CNC(C)(COc1ccc(F)cn1)NS(=O)(=O)c1nnno1 + nitric acid (O[N+](=O)[O-]) = CNC(C)(COc1cc([N+](=O)[O-])c(F)cn1)NS(=O)(=O)c1nnno1 + water (O)	nitration of the aromatic ring with nitric acid	-87	-78
CNC(C)(COc1ccc(F)cn1)NS(=O)(=O)c1nnno1 + chlorine (ClCl) = CNC(C)(COc1ccc(F)c(Cl)n1)NS(=O)(=O)c1nnno1 + hydrogen chloride (Cl)	chlorination of the aromatic ring	-119	-114
CNC(C)(COc1ccc(F)cn1)NS(=O)(=O)c1nnno1 + nitric acid (O[N+](=O)[O-]) = CNC(C)(COc1ncc(F)cc1[N+](=O)[O-])NS(=O)(=O)c1nnno1 + water (O)	nitration of the aromatic ring with nitric acid	-97	-90
c1nncc2c1CN2 + chlorine (ClCl) = Clc1nncc2c1CN2 + hydrogen chloride (Cl)	chlorination of the aromatic ring	-125	-123
c1nncc2c1CN2 + chlorine (ClCl) = Clc1nncc2c1NC2 + hydrogen chloride (Cl)	chlorination of the aromatic ring	-123	-122
c1nncc2c1CN2 + chlorine (ClCl) = ClC1Nc2cnncc21 + hydrogen chloride (Cl)	chlorination of a saturated carbon	-118	-117
c1nncc2c1CN2 + nitric acid (O[N+](=O)[O-]) = O=[N+]([O-])c1nncc2c1NC2 + water (O)	nitration of the aromatic ring with nitric acid	-117	-112
c1nncc2c1CN2 + nitric acid (O[N+](=O)[O-]) = O=[N+]([O-])c1nncc2c1CN2 + water (O)	nitration of the aromatic ring with nitric acid	-112	-107
COC(=O)CC#CC[N+](=O)[O-] + 3 hydrogen ([H][H]) = COC(=O)CC#CCN + 2 water (O)	reduction of the nitro group with hydrogen	-447	-433
COC(=O)CC#CC[N+](=O)[O-] + hydrogen ([H][H]) = COC(=O)CC=CC[N+](=O)[O-]	hydrogenation of the C#C bond to C=C	-186	-147
COC(=O)CC#CC[N+](=O)[O-] + methane (C) = CC#CC[N+](=O)[O-] + methyl acetate (COC(C)=O)	exchange of groups with methane	-3	-17
COC(=O)CC#CC[N+](=O)[O-] + chlorine (ClCl) = COC(=O)CC#CC(Cl)[N+](=O)[O-] + hydrogen chloride (Cl)	chlorination of a saturated carbon	-91	-88
COC(=O)CC#CC[N+](=O)[O-] + chlorine (ClCl) = O=C(CC#CC[N+](=O)[O-])OCCl + hydrogen chloride (Cl)	chlorination of a saturated carbon	-114	-110
COC(=O)CC#CC[N+](=O)[O-] + water (O) = methanol (CO) + O=C(O)CC#CC[N+](=O)[O-]	hydrolysis of the C(=O)-O bond	22	16
COC(=O)CC#CC[N+](=O)[O-] + methane (C) = CCC#CC[N+](=O)[O-] + methyl formate (COC=O)	exchange of groups with methane	28	19